Enthalpies of homolysis (calculated, isolated molecules, 298.15 K, ±2 kJ/mol)

N#CCNC(=O)OCO:

bond	radicals formed	enthalpy of homolysis (kJ/mol)
N-H	N#CC[N]C(=O)OCO + [H] (hydrogen atom)	462
C-C	[C]#N + [CH2]NC(=O)OCO	461
O-H	N#CCNC(=O)OC[O] + [H] (hydrogen atom)	450
C-N	N#CC[NH] + O=[C]OCO	430
C-O	[CH2]OC(=O)NCC#N + [OH] (hydroxyl radical)	425
C-O	N#CCN[C]=O + [O]CO	419
C-H	N#CCNC(=O)O[CH]O + [H] (hydrogen atom)	412
C-O	N#CCNC([O])=O + [CH2]O	400
C-N	[CH2]C#N + [NH]C(=O)OCO	360
C-H	N#C[CH]NC(=O)OCO + [H] (hydrogen atom)	356

N#CCNC(=O)OCS:

bond	radicals formed	enthalpy of homolysis (kJ/mol)
N-H	N#CC[N]C(=O)OCS + [H] (hydrogen atom)	461
C-C	[C]#N + [CH2]NC(=O)OCS	461
C-N	N#CC[NH] + O=[C]OCS	428
C-O	N#CCN[C]=O + [O]CS	419
C-H	N#CCNC(=O)O[CH]S + [H] (hydrogen atom)	408
S-H	N#CCNC(=O)OC[S] + [H] (hydrogen atom)	368
C-H	N#C[CH]NC(=O)OCS + [H] (hydrogen atom)	362
C-N	[CH2]C#N + [NH]C(=O)OCS	359
C-O	N#CCNC([O])=O + [CH2]S	357
C-S	[CH2]OC(=O)NCC#N + [SH] (sulfanyl radical)	314

NCCOC(=O)NCO:

bond	radicals formed	enthalpy of homolysis (kJ/mol)
N-H	NCCOC(=O)[N]CO + [H] (hydrogen atom)	455
O-H	NCCOC(=O)NC[O] + [H] (hydrogen atom)	450
C-N	NCCO[C]=O + [NH]CO	429
N-H	[NH]CCOC(=O)NCO + [H] (hydrogen atom)	422
C-O	NCC[O] + O=[C]NCO	421
C-N	[NH]C(=O)OCCN + [CH2]O	412
C-H	NC[CH]OC(=O)NCO + [H] (hydrogen atom)	411
C-H	NCCOC(=O)N[CH]O + [H] (hydrogen atom)	396
C-O	[CH2]NC(=O)OCCN + [OH] (hydroxyl radical)	391
C-O	[CH2]CN + [O]C(=O)NCO	383
C-H	N[CH]COC(=O)NCO + [H] (hydrogen atom)	383
C-N	[NH2] (amino radical) + [CH2]COC(=O)NCO	364
C-C	[CH2]N + [CH2]OC(=O)NCO	347

NCNC(=O)OCCl:

bond	radicals formed	enthalpy of homolysis (kJ/mol)
N-H	NC[N]C(=O)OCCl + [H] (hydrogen atom)	460
C-N	[NH]CN + O=[C]OCCl	435
N-H	[NH]CNC(=O)OCCl + [H] (hydrogen atom)	432
C-H	NCNC(=O)O[CH]Cl + [H] (hydrogen atom)	414
C-O	NCN[C]=O + [O]CCl	405
C-H	N[CH]NC(=O)OCCl + [H] (hydrogen atom)	395
C-N	[CH2]N + [NH]C(=O)OCCl	395
C-O	NCNC([O])=O + [CH2]Cl	366
C-N	[NH2] (amino radical) + [CH2]NC(=O)OCCl	357
C-Cl	[CH2]OC(=O)NCN + [Cl] (chlorine atom)	348

NCNC(=O)OCF:

bond	radicals formed	enthalpy of homolysis (kJ/mol)
C-F	[CH2]OC(=O)NCN + [F] (fluorine atom)	484
N-H	NC[N]C(=O)OCF + [H] (hydrogen atom)	459
C-N	[NH]CN + O=[C]OCF	432
N-H	[NH]CNC(=O)OCF + [H] (hydrogen atom)	428
C-H	NCNC(=O)O[CH]F + [H] (hydrogen atom)	426
C-O	NCNC([O])=O + [CH2]F	398
C-O	NCN[C]=O + [O]CF	397
C-N	[CH2]N + [NH]C(=O)OCF	394
C-H	N[CH]NC(=O)OCF + [H] (hydrogen atom)	388
C-N	[NH2] (amino radical) + [CH2]NC(=O)OCF	351

NCOC(=O)NCC=O:

bond	radicals formed	enthalpy of homolysis (kJ/mol)
N-H	NCOC(=O)[N]CC=O + [H] (hydrogen atom)	458
N-H	[NH]COC(=O)NCC=O + [H] (hydrogen atom)	433
C-N	NCO[C]=O + [NH]CC=O	423
C-O	NC[O] + O=[C]NCC=O	416
C-H	N[CH]OC(=O)NCC=O + [H] (hydrogen atom)	408
C-N	[NH2] (amino radical) + [CH2]OC(=O)NCC=O	380
C-H	NCOC(=O)NC[C]=O + [H] (hydrogen atom)	377
C-N	[NH]C(=O)OCN + [CH2]C=O	370
C-O	[CH2]N + [O]C(=O)NCC=O	369
C-H	NCOC(=O)N[CH]C=O + [H] (hydrogen atom)	331
C-C	[CH2]NC(=O)OCN + [CH]=O (formyl radical)	318